Computed bond dissociation enthalpies of C#Cc1ccno1 (isolated molecules, 298.15 K, ±0.4 kcal/mol)

| bond | radicals formed | bond dissociation enthalpy (kcal/mol) |
| --- | --- | --- |
| C-C | [C]#C + [c]1ccno1 | 144.2 |
| C-H | [C]#Cc1ccno1 + hydrogen atom, [H] | 131.6 |
| C-H | C#Cc1[c]cno1 + hydrogen atom, [H] | 122.0 |
| C-H | C#Cc1c[c]no1 + hydrogen atom, [H] | 117.1 |